## Calculated geometry (isolated molecules, Å, at the energy minimum)

### O=C(O)C[C@@H]1CC[C@H]1Br, C6H9BrO2

18
O=C(O)C[C@@H]1CC[C@H]1Br
Br 2.45 2.21 0.39
H 0.11 -1.22 1.36
H -0.77 -0.18 -2.03
C -1.86 -0.47 1.22
H -0.39 1.39 -0.18
O -2.62 -0.13 0.35
H -3.22 -1.20 2.26
C 0.10 0.42 -0.04
C 0.09 -0.34 -1.39
C -0.37 -0.25 1.22
H 2.17 -0.23 0.20
H 0.25 -1.41 -1.24
H -0.12 0.35 2.10
C 1.61 0.59 -0.25
O -2.27 -1.10 2.34
H 2.19 -0.16 -2.29
C 1.41 0.38 -1.75
H 1.22 1.33 -2.25

Rotational constants (GHz): 2.203, 0.498, 0.433

### C[C@@H](CC#CC(F)F)c1cccc(C(F)(F)F)n1, C12H10F5N

28
C[C@@H](CC#CC(F)F)c1cccc(C(F)(F)F)n1
H 0.58 0.33 2.33
N -0.60 1.13 -0.64
H -1.63 -0.77 2.68
C -1.21 -0.65 1.68
C 1.63 0.53 -0.03
C -0.53 -1.88 1.29
C 2.06 0.70 -1.33
F -0.76 1.85 -4.10
C -0.25 0.56 1.67
H 1.43 1.24 -3.33
F -1.79 2.88 -2.52
C 1.14 1.10 -2.30
F 2.10 -3.67 0.14
H -0.30 2.66 2.19
H -1.36 1.64 3.18
C 0.84 -4.02 0.51
H 3.09 0.52 -1.60
F 0.96 -4.93 1.52
F -2.23 0.81 -2.92
H 0.37 -4.52 -0.33
C -0.98 1.80 2.17
H -1.81 2.04 1.52
C 0.29 0.75 0.28
C -1.24 1.71 -2.87
H -2.03 -0.45 1.00
C -0.17 1.29 -1.89
C 0.10 -2.85 0.96
H 2.31 0.20 0.74

Rotational constants (GHz): 0.603, 0.213, 0.192

### CN(/C=C\C=O)CC(F)F, C6H9F2NO

19
CN(/C=C\C=O)CC(F)F
C 0.26 1.48 -1.37
C 0.08 -1.01 1.06
H 0.75 -2.96 0.96
F 0.25 2.68 -0.71
H 1.28 1.12 -1.41
C 0.62 -2.06 0.37
H -0.50 0.81 2.66
O 1.36 -1.18 -1.73
H -0.44 2.13 1.49
C -0.70 0.52 -0.70
H -0.74 -0.39 -1.28
C 1.20 -2.11 -0.95
H -0.05 -1.17 2.13
H -1.92 1.18 1.66
H 1.57 -3.11 -1.22
C -0.83 1.14 1.68
N -0.33 0.21 0.67
H -1.68 1.00 -0.70
F -0.18 1.72 -2.62

Rotational constants (GHz): 1.665, 1.081, 0.713

### COc1ccc([C@@H]2COC(=O)[C@@H]2Br)cc1, C11H11BrO3

26
COc1ccc([C@@H]2COC(=O)[C@@H]2Br)cc1
C -0.17 -0.01 -4.12
H -0.02 1.31 4.41
C -0.63 -0.57 -2.79
H 0.97 -2.34 -0.24
O 0.80 0.91 -3.90
H 0.60 -2.48 2.20
O -0.54 -0.32 -5.21
C 1.06 1.04 -2.50
H -0.31 1.74 -0.17
H -0.80 0.12 5.48
Br -2.24 0.41 -2.30
C 0.56 -0.26 -1.88
H 0.51 1.91 -2.13
C -0.71 0.46 4.45
H -0.65 1.61 2.23
C -0.09 0.81 0.33
C -0.05 -0.46 2.38
O -0.22 -0.64 3.71
H -0.91 -1.61 -2.85
H 1.30 -1.03 -2.13
H 2.12 1.20 -2.37
H -1.69 0.78 4.08
C 0.61 -1.47 0.30
C 0.41 -1.57 1.67
C 0.36 -0.29 -0.39
C -0.30 0.74 1.71

Rotational constants (GHz): 1.022, 0.240, 0.217

### COc1ccc([C@@H]2COC(=O)[C@H]2Br)cc1, C11H11BrO3

26
COc1ccc([C@@H]2COC(=O)[C@H]2Br)cc1
C -1.67 0.50 -0.04
C 0.71 0.20 0.01
H -1.67 -0.70 2.27
H -2.65 0.32 0.39
C 0.97 2.54 -3.45
H 0.91 0.15 2.82
C 0.44 -0.83 2.81
O 1.42 -1.78 2.37
H -2.43 1.70 -1.65
C -0.71 -0.92 1.80
H 1.44 1.61 -3.77
C -0.62 -2.40 1.42
O -0.29 2.28 -2.86
H 0.77 3.17 -4.31
C -1.56 1.27 -1.18
C -0.54 -0.05 0.58
H 1.81 1.15 -1.56
Br -1.54 -3.53 2.71
C 0.83 0.98 -1.14
H 0.11 -1.10 3.81
H 1.60 -0.21 0.45
C -0.30 1.51 -1.74
H -1.01 -2.65 0.44
C 0.86 -2.70 1.55
O 1.48 -3.58 1.03
H 1.63 3.07 -2.76

Rotational constants (GHz): 1.104, 0.208, 0.192

### C=C=Cc1ccco1, C7H6O

14
C=C=Cc1ccco1
C 0.18 0.60 1.22
C 1.67 2.64 0.54
H -1.04 -2.20 -2.36
H -2.05 -3.04 0.04
O -1.08 -1.39 0.80
H 0.37 0.07 -1.74
C -1.43 -2.20 -0.22
H 2.75 2.57 0.53
C 0.92 1.62 0.88
C -0.18 -0.57 -1.07
H 1.22 3.59 0.26
C -0.92 -1.75 -1.39
H -0.10 0.46 2.25
C -0.31 -0.39 0.27

Rotational constants (GHz): 6.971, 1.226, 1.050